# Reaction enthalpies from bond strengths, calculated (gas phase, 298.15 K, bond dissociation enthalpies in kJ/mol, from a machine-learned potential, ±2 kJ/mol)

O=C(C=CCC(F)(F)F)CF + F → FCC(F)(F)F + C=CC(=O)CF; broken C-C in O=C(C=CCC(F)(F)F)CF 436.3, F-H in F 570.3; formed C-F in FCC(F)(F)F 461.7, C-H in C=CC(=O)CF 467.7; ΔH 1006.6 - 929.4 = 77.2 kJ/mol

O=C(C=CCC(F)(F)F)CO + N → NC=CC(=O)CO + CC(F)(F)F; broken C-C in O=C(C=CCC(F)(F)F)CO 431.3, N-H in N 448.6; formed C-N in NC=CC(=O)CO 470.8, C-H in CC(F)(F)F 444.0; ΔH 879.9 - 914.8 = -34.9 kJ/mol

O=C(C=CCC1CC1)CC(F)(F)F + [H][H] → CC1CC1 + C=CC(=O)CC(F)(F)F; broken C-C in O=C(C=CCC1CC1)CC(F)(F)F 416.3, H-H in [H][H] 435.4; formed C-H in CC1CC1 412.2, C-H in C=CC(=O)CC(F)(F)F 462.8; ΔH 851.7 - 875.0 = -23.3 kJ/mol